Bonds broken and formed (calculated, gas phase, 298.15 K, bond dissociation enthalpies in kcal/mol, ±0.5 kcal/mol)

CSC1C=CC=CC1=O + hydrogen sulfide (S) -> O=C1C=CC=CC1S + methanethiol (CS): ΔH 4.4 kcal/mol
  broken: C-S in CSC1C=CC=CC1=O 42.3, S-H in hydrogen sulfide (S) 90.9
  formed: C-S in O=C1C=CC=CC1S 42.7, S-H in methanethiol (CS) 86.1

CS(=O)(=O)CC=NCN + methane (C) -> dimethyl sulfone (CS(C)(=O)=O) + CC=NCN: ΔH 2.0 kcal/mol
  broken: S-C in CS(=O)(=O)CC=NCN 60.8, C-H in methane (C) 104.7
  formed: S-C in dimethyl sulfone (CS(C)(=O)=O) 72.3, C-H in CC=NCN 91.2